# Geometry and vibrations (computed, isolated molecules, Å, at the energy minimum)

## CON/C(=N/O)N(Nc1nc(C)ns1)C(=O)OC, C7H12N6O4S

Harmonic vibrations (cm^-1): 24, 36, 37, 47, 76, 95, 102, 113, 130, 153, 161, 171, 182, 199, 244, 271, 276, 284, 316, 345, 363, 377, 399, 436, 488, 522, 554, 591, 601, 622, 667, 673, 699, 745, 778, 788, 823, 845, 880, 945, 980, 1007, 1035, 1043, 1066, 1132, 1157, 1183, 1189, 1215, 1226, 1250, 1298, 1339, 1355, 1377, 1418, 1426, 1465, 1466, 1480, 1488, 1490, 1494, 1499, 1507, 1509, 1517, 1539, 1585, 1726, 1782, 3040, 3057, 3073, 3119, 3126, 3154, 3159, 3166, 3190, 3505, 3558, 3854
Zero-point energy: 140.5 kcal/mol
Entropy at 298.15 K (vibrations below 60 cm^-1 counted as 60): 597.1 J/(mol K)
Rotational constants (GHz): 0.451, 0.303, 0.235

30
C7H12N6O4S
C 3.2209 0.9043 -2.2954
O 3.4738 0.3934 -0.9925
N 2.3037 -0.2305 -0.5265
C 1.5647 0.5941 0.3273
N 1.7254 1.8612 0.3146
O 0.8626 2.4937 1.2344
N 0.5552 -0.0817 1.0562
N -0.7440 0.3923 1.0110
C -1.4460 0.1540 -0.1466
N -2.5385 0.7977 -0.4476
C -3.0325 0.2746 -1.6164
C -4.2879 0.8300 -2.1943
N -2.3894 -0.7032 -2.2084
S -1.0418 -1.0547 -1.3050
C 0.8702 -1.1687 1.8566
O 1.9868 -1.6284 1.9152
O -0.1887 -1.6245 2.5084
C 0.0867 -2.7765 3.3202
H 4.1575 1.3532 -2.6133
H 2.4401 1.6631 -2.2646
H 2.9376 0.1004 -2.9732
H 2.5986 -1.0585 -0.0186
H 1.1054 3.4151 1.1260
H -0.8344 1.3317 1.3731
H -4.5542 0.2859 -3.0945
H -5.0951 0.7554 -1.4679
H -4.1532 1.8840 -2.4316
H 0.4428 -3.5940 2.7001
H 0.8340 -2.5367 4.0707
H -0.8601 -3.0267 3.7826

## CON[C@H](N)c1ccc(O[C@H](C)Oc2conn2)nc1, C11H15N5O4

Harmonic vibrations (cm^-1): 13, 19, 33, 48, 58, 66, 72, 105, 120, 145, 181, 219, 234, 249, 271, 316, 327, 336, 351, 388, 417, 431, 467, 474, 484, 524, 552, 592, 631, 647, 656, 702, 715, 762, 772, 796, 803, 852, 862, 877, 882, 908, 970, 972, 976, 978, 1005, 1040, 1056, 1092, 1107, 1115, 1130, 1132, 1142, 1149, 1183, 1185, 1200, 1219, 1254, 1281, 1303, 1317, 1326, 1334, 1349, 1372, 1408, 1420, 1425, 1430, 1435, 1464, 1473, 1490, 1495, 1496, 1517, 1527, 1622, 1653, 1664, 1668, 3026, 3050, 3060, 3099, 3114, 3140, 3150, 3153, 3204, 3205, 3222, 3311, 3445, 3491, 3588
Zero-point energy: 173.0 kcal/mol
Entropy at 298.15 K (vibrations below 60 cm^-1 counted as 60): 598.8 J/(mol K)
Rotational constants (GHz): 0.660, 0.154, 0.131

35
C11H15N5O4
C -1.3634 -5.2202 -2.3577
O -1.0641 -3.9530 -2.9153
N -0.3223 -3.2085 -1.9434
C -1.0951 -1.9926 -1.6549
N -1.4638 -1.1850 -2.7964
C -0.3125 -1.1899 -0.6414
C 0.3797 -1.8216 0.4024
C 1.0664 -1.0633 1.3244
C 1.0361 0.3261 1.1719
O 1.7329 1.0478 2.0877
C 1.6608 2.4486 1.9823
C 2.7054 3.0196 2.8972
O 0.3643 2.8533 2.4313
C -0.3331 3.6218 1.5855
C -1.6609 3.6200 1.3238
O -1.9073 4.6167 0.4654
N -0.6694 5.2305 0.1891
N 0.2241 4.6408 0.8598
N 0.3902 0.9500 0.2106
C -0.2736 0.1937 -0.6816
H -0.4509 -5.7728 -2.1353
H -1.9529 -5.1163 -1.4457
H -1.9425 -5.7482 -3.1112
H 0.5184 -2.9306 -2.4461
H -2.0248 -2.3469 -1.2040
H -0.6350 -0.8334 -3.2624
H -1.9577 -1.7675 -3.4593
H 0.3732 -2.8993 0.4736
H 1.6154 -1.5026 2.1430
H 1.7825 2.7565 0.9466
H 2.6715 4.1050 2.8466
H 3.6915 2.6749 2.5950
H 2.5094 2.6996 3.9182
H -2.4837 3.0157 1.6515
H -0.8087 0.7311 -1.4512

## CON[C@H](N)c1ccc(O[C@@H](C)Oc2conn2)nc1, C11H15N5O4

Harmonic vibrations (cm^-1): 5, 22, 41, 46, 58, 67, 74, 100, 133, 148, 162, 212, 240, 257, 280, 304, 323, 342, 350, 396, 416, 435, 462, 467, 480, 526, 548, 588, 639, 648, 658, 662, 709, 761, 780, 803, 833, 852, 863, 878, 886, 909, 967, 969, 976, 982, 1006, 1042, 1051, 1092, 1110, 1115, 1124, 1133, 1145, 1152, 1182, 1185, 1201, 1219, 1254, 1272, 1292, 1316, 1318, 1335, 1349, 1375, 1405, 1421, 1428, 1432, 1435, 1465, 1474, 1490, 1492, 1496, 1517, 1528, 1621, 1639, 1655, 1666, 3027, 3051, 3059, 3088, 3100, 3140, 3146, 3154, 3198, 3207, 3224, 3317, 3445, 3489, 3586
Zero-point energy: 172.9 kcal/mol
Entropy at 298.15 K (vibrations below 60 cm^-1 counted as 60): 599.1 J/(mol K)
Rotational constants (GHz): 0.682, 0.145, 0.125

35
C11H15N5O4
C -0.0004 5.9055 -0.6909
O 0.1455 4.7778 -1.5359
N -0.3077 3.6255 -0.8184
C 0.8331 2.7046 -0.7254
N 1.4744 2.3549 -1.9738
C 0.3610 1.4730 0.0121
C -0.5337 1.5686 1.0883
C -0.9368 0.4267 1.7434
C -0.4220 -0.7950 1.2994
O -0.8362 -1.8963 1.9779
C -0.4244 -3.1459 1.4969
C -0.7541 -4.1653 2.5506
O -1.1754 -3.4151 0.3095
C -0.4911 -3.9884 -0.6925
C 0.5940 -3.5870 -1.4012
O 0.8549 -4.5200 -2.3189
N -0.1369 -5.5282 -2.1616
N -0.8890 -5.1963 -1.2102
N 0.4278 -0.9189 0.3020
C 0.8102 0.2087 -0.3259
H 0.3658 6.7543 -1.2631
H -1.0456 6.0591 -0.4242
H 0.5910 5.7917 0.2185
H -0.9927 3.2090 -1.4462
H 1.5769 3.2309 -0.1232
H 1.7554 3.2059 -2.4430
H 0.8200 1.8776 -2.5835
H -0.9055 2.5367 1.3903
H -1.6261 0.4464 2.5734
H 0.6338 -3.1209 1.2398
H -0.4860 -5.1566 2.1917
H -0.2026 -3.9513 3.4633
H -1.8214 -4.1383 2.7562
H 1.2229 -2.7206 -1.3442
H 1.5209 0.0872 -1.1314